## Conformers (calculated, isolated molecules, atoms numbered as in the SMILES, hydrogens last, ±0.004 eV)

### CC#C/N=C/C=C/COC

| conformer | shape | energy above the lowest (eV) |
| --- | --- | --- |
| 1 | N4-C5-C6-C7 180°; C6-C7-C8-O9 0°; C7-C8-O9-C10 -180° | 0.000 |
| 2 | N4-C5-C6-C7 179°; C6-C7-C8-O9 -130°; C7-C8-O9-C10 -177° | 0.020 |
| 3 | N4-C5-C6-C7 179°; C6-C7-C8-O9 8°; C7-C8-O9-C10 82° | 0.025 |
| 4 | N4-C5-C6-C7 179°; C6-C7-C8-O9 -125°; C7-C8-O9-C10 -79° | 0.078 |
| 5 | N4-C5-C6-C7 0°; C6-C7-C8-O9 0°; C7-C8-O9-C10 180° | 0.089 |

### CC#C/N=C/C=C\COC

| conformer | shape | energy above the lowest (eV) |
| --- | --- | --- |
| 1 | N4-C5-C6-C7 -180°; C6-C7-C8-O9 -122°; C7-C8-O9-C10 73° | 0.000 |
| 2 | N4-C5-C6-C7 178°; C6-C7-C8-O9 140°; C7-C8-O9-C10 178° | 0.006 |
| 3 | N4-C5-C6-C7 179°; C6-C7-C8-O9 0°; C7-C8-O9-C10 -179° | 0.006 |
| 4 | N4-C5-C6-C7 178°; C6-C7-C8-O9 -22°; C7-C8-O9-C10 -73° | 0.020 |